# Calculated bonds broken and formed (isolated molecules, 298.15 K, bond dissociation enthalpies in kcal/mol, ±0.5 kcal/mol)

CN(C=CN)CCN + water (O) → hydroxylamine (NO) + C=CN(C)CCN; broken N-C in CN(C=CN)CCN 101.2, O-H in water (O) 118.6; formed N-O in hydroxylamine (NO) 63.6, C-H in C=CN(C)CCN 113.0; ΔH 219.8 - 176.6 = 43.2 kcal/mol